## Conformers of C[S@](=O)[C@@H]1C=CCC[C@@H]1c1cccs1 (computed, gas phase, atoms numbered as in the SMILES, hydrogens last, from a machine-learned potential, ±0.4 kJ/mol)

conformer	shape	ΔE (kJ/mol)
1	C1-S2-C4-C5 -68°; C8-C9-C10-C11 119°	0.0
2	C1-S2-C4-C5 -153°; C8-C9-C10-C11 -31°	1.3
3	C1-S2-C4-C5 49°; C8-C9-C10-C11 133°	2.1
4	C1-S2-C4-C5 -42°; C8-C9-C10-C11 156°	5.1
5	C1-S2-C4-C5 -155°; C8-C9-C10-C11 152°	6.2